## Computed bonds broken and formed (gas phase, 298.15 K, bond dissociation enthalpies in kJ/mol, from a machine-learned potential, ±2 kJ/mol)

PCc1ccncc1 + ClCl → PCc1ccncc1Cl + Cl
Broken: C-H in PCc1ccncc1 473.6, Cl-Cl in ClCl 242.0
Formed: C-Cl in PCc1ccncc1Cl 407.9, H-Cl in Cl 431.1
ΔH = 715.6 - 839.0 = -123.4 kJ/mol

[C-]#[N+]CC#CC + C → [C-]#[N+]CC + C#CC
Broken: C-C in [C-]#[N+]CC#CC 480.1, C-H in C 438.0
Formed: C-C in [C-]#[N+]CC 357.2, C-H in C#CC 558.1
ΔH = 918.1 - 915.3 = 2.8 kJ/mol